# Bond dissociation enthalpies, calculated (gas phase, 298.15 K, ±0.5 kcal/mol)

## C=CCC(=C)C1CO1

| bond | radicals formed | bond dissociation enthalpy (kcal/mol) |
| --- | --- | --- |
| C-H | [CH]=C(CC=C)C1CO1 + [H] | 112.7 |
| C-H | [CH]=CCC(=C)C1CO1 + [H] | 111.2 |
| C-H | C=[C]CC(=C)C1CO1 + [H] | 108.4 |
| C-C | C=[C]CC=C + [CH]1CO1 | 105.6 |
| C-H | C=CCC(=C)C1[CH]O1 + [H] | 104.0 |
| C-H | C=CCC(=C)[C]1CO1 + [H] | 94.6 |
| C-C | [CH]=C + [CH2]C(=C)C1CO1 | 86.7 |
| C-C | [CH2]C=C + C=[C]C1CO1 | 85.2 |
| C-H | C=C[CH]C(=C)C1CO1 + [H] | 77.3 |

## N#CC1CC(c2ccccc2)C(=O)O1

| bond | radicals formed | bond dissociation enthalpy (kcal/mol) |
| --- | --- | --- |
| C-H | N#CC1CC(c2cc[c]cc2)C(=O)O1 + [H] | 113.2 |
| C-C | [C]#N + O=C1O[CH]CC1c1ccccc1 | 113.0 |
| C-H | N#CC1CC(c2c[c]ccc2)C(=O)O1 + [H] | 113.0 |
| C-H | N#CC1CC(c2[c]cccc2)C(=O)O1 + [H] | 112.3 |
| C-H | N#CC1[CH]C(c2ccccc2)C(=O)O1 + [H] | 100.5 |
| C-C | N#CC1C[CH]C(=O)O1 + [c]1ccccc1 | 97.7 |
| C-H | N#C[C]1CC(c2ccccc2)C(=O)O1 + [H] | 89.0 |
| C-H | N#CC1C[C](c2ccccc2)C(=O)O1 + [H] | 82.3 |

## OCc1ccc(C2CC2)cn1

| bond | radicals formed | bond dissociation enthalpy (kcal/mol) |
| --- | --- | --- |
| C-C | OCc1cc[c]cn1 + [CH]1CC1 | 114.1 |
| C-H | OCc1[c]cc(C2CC2)cn1 + [H] | 113.0 |
| C-H | OCc1c[c]c(C2CC2)cn1 + [H] | 111.7 |
| C-H | OCc1ccc(C2[CH]C2)cn1 + [H] | 108.4 |
| C-H | OCc1ccc(C2CC2)[c]n1 + [H] | 108.3 |
| O-H | [O]Cc1ccc(C2CC2)cn1 + [H] | 106.4 |
| C-C | [CH2]O + [c]1ccc(C2CC2)cn1 | 98.1 |
| C-H | OCc1ccc([C]2CC2)cn1 + [H] | 98.1 |
| C-O | [OH] + [CH2]c1ccc(C2CC2)cn1 | 84.3 |
| C-H | O[CH]c1ccc(C2CC2)cn1 + [H] | 79.6 |

## CC#Cc1cc(=O)[nH]c(=O)[nH]1

| bond | radicals formed | bond dissociation enthalpy (kcal/mol) |
| --- | --- | --- |
| C-C | [C]#CC + O=c1c[c][nH]c(=O)[nH]1 | 140.1 |
| C-C | [CH3] + [C]#Cc1cc(=O)[nH]c(=O)[nH]1 | 126.9 |
| N-H | CC#CC1=CC(=O)[N]C(=O)N1 + [H] | 122.0 |
| C-H | CC#Cc1[c]c(=O)[nH]c(=O)[nH]1 + [H] | 120.3 |
| N-H | CC#CC1=CC(=O)NC(=O)[N]1 + [H] | 102.2 |
| C-H | [CH2]C#Cc1cc(=O)[nH]c(=O)[nH]1 + [H] | 89.2 |